**Heats of reaction, computed (gas phase, 298.15 K, ±3 kJ/mol)**

reaction: type; ΔH (kJ/mol)
- CS(=O)(=O)c1coc(Br)n1 + ClCl (chlorine) = O=S(=O)(CCl)c1coc(Br)n1 + Cl (hydrogen chloride): chlorination of a saturated carbon; -105
- CS(=O)(=O)c1coc(Br)n1 + ClCl (chlorine) = CS(=O)(=O)c1nc(Br)oc1Cl + Cl (hydrogen chloride): chlorination of the aromatic ring; -106
- CS(=O)(=O)c1coc(Br)n1 + O[N+](=O)[O-] (nitric acid) = CS(=O)(=O)c1nc(Br)oc1[N+](=O)[O-] + O (water): nitration of the aromatic ring with nitric acid; -70
- CS(=O)(=O)c1coc(Br)n1 + Cl (hydrogen chloride) = CS(=O)(=O)c1coc(Cl)n1 + Br (hydrogen bromide): exchange of bromine for chlorine; -8
- C=Cc1ccc(O)nn1 + O (water) = OCCc1ccc(O)nn1: addition of water to the C=C bond; -39
- C=Cc1ccc(O)nn1 + Cl (hydrogen chloride) = CC(Cl)c1ccc(O)nn1: addition of hydrogen chloride to the C=C bond; -61
- C=Cc1ccc(O)nn1 + Cl (hydrogen chloride) = Oc1ccc(CCCl)nn1: addition of hydrogen chloride to the C=C bond; -57
- C=Cc1ccc(O)nn1 + O (water) = CC(O)c1ccc(O)nn1: addition of water to the C=C bond; -48